# Reaction enthalpies from bond strengths, calculated (isolated molecules, 298.15 K, bond dissociation enthalpies in kcal/mol, from a machine-learned potential, ±0.6 kcal/mol)

CC(=O)C1CC(Cc2ccccc2)OC1=O + hydrogen sulfide (S) -> thiophenol (Sc1ccccc1) + CC(=O)C1CC(C)OC1=O; broken C-C in CC(=O)C1CC(Cc2ccccc2)OC1=O 105.8, S-H in hydrogen sulfide (S) 90.9; formed C-S in thiophenol (Sc1ccccc1) 87.6, C-H in CC(=O)C1CC(C)OC1=O 103.5; ΔH 196.7 - 191.1 = 5.6 kcal/mol